A relaxed molecule: computed positions (Å); atoms in no particular order

atom x y z
C1 1.346 -3.166 -1.993
H2 0.206 2.655 -0.222
H3 0.869 -2.781 -2.894
C4 -1.834 2.354 1.316
H5 1.861 1.586 1.328
H6 -2.329 -1.041 2.919
C7 0.147 1.574 -0.063
C8 -0.956 1.339 0.953
C9 1.666 -0.709 -1.268
H10 -3.531 2.863 2.531
H11 3.069 -0.255 0.373
C12 2.139 0.065 -0.078
N13 -3.024 0.891 2.805
H14 -0.479 -0.737 1.301
H15 0.127 -0.499 -2.858
C16 1.301 -2.149 -0.884
C17 -0.219 0.927 -1.370
H18 0.866 -4.086 -1.674
H19 2.389 -3.369 -2.241
H20 -1.738 3.346 0.896
C21 -1.137 0.089 1.540
C22 -2.841 2.083 2.236
O23 0.983 -2.440 0.245
C24 -2.174 -0.078 2.449
C25 1.468 1.084 0.453
C26 0.457 -0.084 -1.914
H27 2.465 -0.775 -2.015
H28 -1.095 1.315 -1.873

SMILES: CC(=O)[C@@H]1C=C[C@H](c2ccncc2)C=C1